## Calculated conformers (gas phase, atoms numbered as in the SMILES, hydrogens last, machine-learned potential, ±0.1 kcal/mol)

### O=C(N[C@H]1CCCOC1)[C@@](O)(c1nc[nH]n1)[C@@H]1CCc2ncsc21

conformer,shape,energy above the lowest (kcal/mol)
1,O1-C2-N3-C4 5°; C2-N3-C4-C5 79°; O1-C2-C10-O11 -162°; C2-C10-O11-H35 100°; C2-C10-C12-N13 -98°; N3 on C4 axial; hydrogen bond O11-H···N13 2.04 Å,0.00
2,O1-C2-N3-C4 2°; C2-N3-C4-C5 80°; O1-C2-C10-O11 10°; C2-C10-O11-H35 -6°; C2-C10-C12-N13 -89°; N3 on C4 axial; hydrogen bond O11-H···O1 1.94 Å,0.23
3,O1-C2-N3-C4 -1°; C2-N3-C4-C5 -61°; O1-C2-C10-O11 170°; C2-C10-O11-H35 110°; C2-C10-C12-N13 -105°; N3 on C4 equatorial; hydrogen bond N3-H···O11 2.07 Å; hydrogen bond O11-H···N13 2.02 Å,0.83
4,O1-C2-N3-C4 4°; C2-N3-C4-C5 98°; O1-C2-C10-O11 -162°; C2-C10-O11-H35 100°; C2-C10-C12-N13 -98°; N3 on C4 equatorial; hydrogen bond N3-H···O11 2.10 Å; hydrogen bond O11-H···N13 2.04 Å,1.29

### ClC/C=C/C1CCC1

conformer,shape,energy above the lowest (kcal/mol)
1,Cl1-C2-C3-C4 -119°; C3-C4-C5-C6 -130°,0.00
2,Cl1-C2-C3-C4 -1°; C3-C4-C5-C6 -128°,0.85
3,Cl1-C2-C3-C4 117°; C3-C4-C5-C6 -132°,0.97
4,Cl1-C2-C3-C4 -117°; C3-C4-C5-C6 51°,1.92

### ClC/C=C\C1CCC1

conformer,shape,energy above the lowest (kcal/mol)
1,Cl1-C2-C3-C4 -115°; C3-C4-C5-C6 131°,0.00
2,Cl1-C2-C3-C4 -102°; C3-C4-C5-C6 80°,0.86
3,Cl1-C2-C3-C4 -112°; C3-C4-C5-C6 133°,1.05
4,Cl1-C2-C3-C4 -114°; C3-C4-C5-C6 166°,1.75
5,Cl1-C2-C3-C4 -110°; C3-C4-C5-C6 51°,2.70

### C[S@](=O)[C@H]1C(=O)NC(=O)[C@H]1[N+](=O)[O-]

conformer,shape,energy above the lowest (kcal/mol)
1,C1-S2-C4-C5 78°; C8-C10-N11-O12 -145°,0.00
2,C1-S2-C4-C5 -30°; C8-C10-N11-O12 66°,1.46
3,C1-S2-C4-C5 166°; C8-C10-N11-O12 49°,3.31

### C[S@](=O)[C@H]1C(=O)NC(=O)[C@@H]1[N+](=O)[O-]

conformer,shape,energy above the lowest (kcal/mol)
1,C1-S2-C4-C5 64°; C8-C10-N11-O12 -69°,0.00
2,C1-S2-C4-C5 -47°; C8-C10-N11-O12 105°,0.99
3,C1-S2-C4-C5 178°; C8-C10-N11-O12 -65°,4.80
4,C1-S2-C4-C5 168°; C8-C10-N11-O12 -47°,4.81

### CN[C@H]1CC[C@H]2CN(P(C)C)CS[C@@H]21

conformer,shape,energy above the lowest (kcal/mol)
1,C1-N2-C3-C4 73°; C7-N8-P9-C10 61°; C5 on C6 equatorial; P9 on N8 axial; C3 on C14 equatorial,0.00
2,C1-N2-C3-C4 73°; C7-N8-P9-C10 -114°; C5 on C6 equatorial; P9 on N8 axial; C3 on C14 equatorial,0.39
3,C1-N2-C3-C4 173°; C7-N8-P9-C10 60°; C5 on C6 equatorial; P9 on N8 axial; C3 on C14 equatorial,1.08
4,C1-N2-C3-C4 168°; C7-N8-P9-C10 -41°; C5 on C6 equatorial; P9 on N8 axial; C3 on C14 equatorial,1.12
5,C1-N2-C3-C4 63°; C7-N8-P9-C10 -41°; C5 on C6 equatorial; P9 on N8 axial; C3 on C14 equatorial,1.95